## Computed bond dissociation enthalpies of [N-]=[N+]=CC1CCC1 (gas phase, 298.15 K, ±0.4 kcal/mol)

bond: radicals formed | bond dissociation enthalpy (kcal/mol)
C-C: [CH]=[N+]=[N-] + [CH]1CCC1 | 87.8
C-H: [N-]=[N+]=[C]C1CCC1 + hydrogen atom, [H] | 95.7
C-H: [N-]=[N+]=C[C]1CCC1 + hydrogen atom, [H] | 73.4
C-H: [N-]=[N+]=CC1[CH]CC1 + hydrogen atom, [H] | 100.8
C-H: [N-]=[N+]=CC1C[CH]C1 + hydrogen atom, [H] | 100.7